## Calculated conformers (gas phase, atoms numbered as in the SMILES, hydrogens last, ±0.4 kJ/mol)

### NC[C@H]1CC[C@H](O)C1

conformer: shape, ΔE (kJ/mol)
1: H9-N1-C2-C3 -178°; N1-C2-C3-C4 65°; C5-C6-O7-H19 59°, 0.0
2: H9-N1-C2-C3 -171°; N1-C2-C3-C4 -57°; C5-C6-O7-H19 -171°, 0.1
3: H9-N1-C2-C3 -170°; N1-C2-C3-C4 -57°; C5-C6-O7-H19 62°, 0.2
4: H9-N1-C2-C3 -65°; N1-C2-C3-C4 180°; C5-C6-O7-H19 -173°, 0.3
5: H9-N1-C2-C3 58°; N1-C2-C3-C4 62°; C5-C6-O7-H19 -177°, 0.8

### NC[C@H]1CC[C@@H](O)C1

1: H9-N1-C2-C3 -151°; N1-C2-C3-C4 -59°; C5-C6-O7-H19 88°; hydrogen bond O7-H···N1 1.97 Å, 0.0
2: H9-N1-C2-C3 177°; N1-C2-C3-C4 178°; C5-C6-O7-H19 170°, 12.3
3: H9-N1-C2-C3 -178°; N1-C2-C3-C4 177°; C5-C6-O7-H19 -64°, 14.2
4: H9-N1-C2-C3 65°; N1-C2-C3-C4 61°; C5-C6-O7-H19 -61°, 15.2